## Calculated conformers (isolated molecules, atoms numbered as in the SMILES, hydrogens last, ±0.4 kJ/mol)

### O=C(Nc1ccncc1)Nc1cnc2c(n1)CCN2

conformer	shape	energy above the lowest (kJ/mol)
1	O1-C2-N3-C4 0°; C2-N3-C4-C5 -2°; O1-C2-N10-C11 180°; C2-N10-C11-C12 180°; hydrogen bond N3-H···N16 1.89 Å	0.0
2	O1-C2-N3-C4 -1°; C2-N3-C4-C5 -4°; O1-C2-N10-C11 1°; C2-N10-C11-C12 -8°	14.1
3	O1-C2-N3-C4 -3°; C2-N3-C4-C5 174°; O1-C2-N10-C11 4°; C2-N10-C11-C12 -18°	14.4
4	O1-C2-N3-C4 -171°; C2-N3-C4-C5 -149°; O1-C2-N10-C11 2°; C2-N10-C11-C12 7°	18.3
5	O1-C2-N3-C4 2°; C2-N3-C4-C5 9°; O1-C2-N10-C11 173°; C2-N10-C11-C12 58°	19.6

### O=C(Nc1ccncc1)c1ccccc1

conformer	shape	energy above the lowest (kJ/mol)
1	O1-C2-N3-C4 -1°; C2-N3-C4-C5 -9°; O1-C2-C10-C11 -25°	0.0
2	O1-C2-N3-C4 156°; C2-N3-C4-C5 -20°; O1-C2-C10-C11 139°	15.6

### O=C(Nc1ccncc1)c1cncnc1

conformer	shape	energy above the lowest (kJ/mol)
1	O1-C2-N3-C4 1°; C2-N3-C4-C5 9°; O1-C2-C10-C11 25°	0.0
2	O1-C2-N3-C4 159°; C2-N3-C4-C5 -27°; O1-C2-C10-C11 139°	14.6